Computed reaction energies (gas phase, 298.15 K, ±1.5 to 4 kJ/mol):

reaction: type, reaction enthalpy (kJ/mol)
FC(F)C1CC1 + [H][H] = CCCC(F)F: opening of the three-membered ring with hydrogen, -154
FC(F)C1CC1 + ClCl = FC(F)C1(Cl)CC1 + Cl: chlorination of a saturated carbon, -113
FC(F)C1CC1CCl + ClCl = FC(F)C1CC1C(Cl)Cl + Cl: chlorination of a saturated carbon, -112
FC(F)C1CC1CCl + C = CC1CC1C(F)F + CCl: exchange of groups with methane, 17
FC(F)C1CC1[SiH3] + ClCl = FC(F)C1(Cl)CC1[SiH3] + Cl: chlorination of a saturated carbon, -113
FC(F)C1CC1[SiH3] + [H][H] = CC(C[SiH3])C(F)F: opening of the three-membered ring with hydrogen, -150
FC1CC1 + [H][H] = CCCF: opening of the three-membered ring with hydrogen, -163
FC1CC1 + ClCl = FC1(Cl)CC1 + Cl: chlorination of a saturated carbon, -120
FCC1CC1c1ccc(C(F)(F)F)cc1 + ClCl = FCC1CC1(Cl)c1ccc(C(F)(F)F)cc1 + Cl: chlorination of a saturated carbon, -115
FCC1CC1c1ccc(C(F)(F)F)cc1 + C = CC1CC1c1ccc(C(F)(F)F)cc1 + CF: exchange of groups with methane, 22
Fc1ccc(C2CC2)cc1 + [H][H] = CCCc1ccc(F)cc1: opening of the three-membered ring with hydrogen, -150
Fc1ccc(C2CC2)cc1 + ClCl = Fc1ccc(C2(Cl)CC2)cc1 + Cl: chlorination of a saturated carbon, -119
Fc1ccc(C2CC2C2CCC2)cc1 + [H][H] = CCCCC1CC1c1ccc(F)cc1: opening of the four-membered ring with hydrogen, -142
Fc1ccc(C2CC2C2CCC2)cc1 + ClCl = Fc1ccc(C2(Cl)CC2C2CCC2)cc1 + Cl: chlorination of a saturated carbon, -119
N#CC1CC1 + ClCl = N#CC1(Cl)CC1 + Cl: chlorination of a saturated carbon, -99
N#CC1CC1 + ClCl = N#CC1CC1Cl + Cl: chlorination of a saturated carbon, -109
N#CC1CC1CO + [H][H] = CC(CO)CC#N: opening of the three-membered ring with hydrogen, -154
N#CC1CC1CO + O = NC(=O)C1CC1CO: addition of water to the C≡N bond, -75
N#CC1CC1c1ccc(F)cc1 + ClCl = N#CC1CC1c1ccc(F)c(Cl)c1 + Cl: chlorination of the aromatic ring, -110
N#CC1CC1c1ccc(F)cc1 + O = NC(=O)C1CC1c1ccc(F)cc1: addition of water to the C≡N bond, -83
N#CCC1CC1 + O = NC(=O)CC1CC1: addition of water to the C≡N bond, -68
N#CCC1CC1 + ClCl = N#CC(Cl)C1CC1 + Cl: chlorination of a saturated carbon, -102
N#CCC1CC1C(=O)O + O = NC(=O)CC1CC1C(=O)O: addition of water to the C≡N bond, -76
N#CCC1CC1C(=O)O + ClCl = N#CCC1(Cl)CC1C(=O)O + Cl: chlorination of a saturated carbon, -111